**Heats of reaction (calculated, gas phase, 298.15 K, ±0.7 kcal/mol)**

reaction: heat of reaction (kcal/mol)
- C=Cc1ccc2nc[nH]c2c1 + O[N+](=O)[O-] ⇌ C=Cc1cc2[nH]cnc2cc1[N+](=O)[O-] + O: -26.2
- C=Cc1ccc2nc[nH]c2c1 + Br ⇌ CC(Br)c1ccc2nc[nH]c2c1: -16.2
- C=Cc1ccc2nc[nH]c2c1 + [H][H] ⇌ CCc1ccc2nc[nH]c2c1: -27.9
- C=Cc1ccc2nc[nH]c2c1 + ClCl ⇌ C=Cc1ccc2nc[nH]c2c1Cl + Cl: -29.3